Bond dissociation enthalpies (calculated, isolated molecules, 298.15 K, machine-learned potential, ±2 kJ/mol)

N#CN1CCC(N)CC1=O:

bond: radicals formed; bond dissociation enthalpy (kJ/mol)
- C-N: N#CN1CC[CH]CC1=O + [NH2]; 363
- C-H: N#CN1CC[C](N)CC1=O + [H]; 384
- C-H: N#CN1CCC(N)[CH]C1=O + [H]; 396
- C-H: N#CN1[CH]CC(N)CC1=O + [H]; 397
- C-H: N#CN1C[CH]C(N)CC1=O + [H]; 424
- N-H: N#CN1CCC([NH])CC1=O + [H]; 426
- C-N: [C]#N + NC1CC[N]C(=O)C1; 483

O=Cc1cccc(C(=O)OCC(F)(F)F)c1:

- C-O: [O]C(=O)c1cccc(C=O)c1 + [CH2]C(F)(F)F; 370
- C-H: O=[C]c1cccc(C(=O)OCC(F)(F)F)c1 + [H]; 383
- C-C: [CH2]OC(=O)c1cccc(C=O)c1 + F[C](F)F; 402
- C-C: [CH]=O + O=C(OCC(F)(F)F)c1c[c]ccc1; 413
- C-H: O=Cc1cccc(C(=O)O[CH]C(F)(F)F)c1 + [H]; 418
- C-O: O=[C]c1cccc(C=O)c1 + [O]CC(F)(F)F; 421
- C-C: O=Cc1c[c]ccc1 + O=[C]OCC(F)(F)F; 456
- C-H: O=Cc1c[c]cc(C(=O)OCC(F)(F)F)c1 + [H]; 474
- C-H: O=Cc1[c]ccc(C(=O)OCC(F)(F)F)c1 + [H]; 477
- C-H: O=Cc1cc[c]c(C(=O)OCC(F)(F)F)c1 + [H]; 478
- C-H: O=Cc1[c]c(C(=O)OCC(F)(F)F)ccc1 + [H]; 480
- C-F: O=Cc1cccc(C(=O)OC[C](F)F)c1 + [F]; 532

CC(=O)C1CCC(N)C1=O:

- C-H: CC(=O)C1CC[C](N)C1=O + [H]; 306
- C-C: C[C]=O + NC1CC[CH]C1=O; 316
- C-N: CC(=O)C1CC[CH]C1=O + [NH2]; 325
- C-C: [CH3] + NC1CCC([C]=O)C1=O; 365
- C-H: CC(=O)[C]1CCC(N)C1=O + [H]; 365
- C-H: [CH2]C(=O)C1CCC(N)C1=O + [H]; 404
- C-H: CC(=O)C1C[CH]C(N)C1=O + [H]; 417
- C-H: CC(=O)C1[CH]CC(N)C1=O + [H]; 417
- N-H: CC(=O)C1CCC([NH])C1=O + [H]; 421